## Acidities of NC(CS)CCl (calculated, isolated molecules, 298.15 K, ±1.8 kJ/mol)

ion formed	atom	deprotonation enthalpy (kJ/mol)
NC(C[S-])CCl	S	1442